Bond lengths and angles (calculated, isolated molecules, atoms numbered as in the SMILES, hydrogens last)

C=C(CCl)CO/C=C/COC

{"bond": "C1=C2", "length_angstrom": 1.333}
{"bond": "C2-C3", "length_angstrom": 1.492}
{"bond": "C3-Cl4", "length_angstrom": 1.797}
{"bond": "C2-C5", "length_angstrom": 1.495}
{"bond": "C5-O6", "length_angstrom": 1.423}
{"bond": "O6-C7", "length_angstrom": 1.354}
{"bond": "C7=C8", "length_angstrom": 1.335}
{"bond": "C8-C9", "length_angstrom": 1.496}
{"bond": "C9-O10", "length_angstrom": 1.418}
{"bond": "O10-C11", "length_angstrom": 1.410}

{"angle": "C1-C2-C3", "value_degrees": 121.4}
{"angle": "C1-C2-C5", "value_degrees": 121.7}
{"angle": "C3-C2-C5", "value_degrees": 116.8}
{"angle": "C2-C3-Cl4", "value_degrees": 110.9}
{"angle": "C2-C5-O6", "value_degrees": 107.8}
{"angle": "C5-O6-C7", "value_degrees": 115.7}
{"angle": "O6-C7-C8", "value_degrees": 128.0}
{"angle": "C7-C8-C9", "value_degrees": 121.0}
{"angle": "C8-C9-O10", "value_degrees": 113.1}
{"angle": "C9-O10-C11", "value_degrees": 112.4}

C=C(CCl)CO/C=C\COC

{"bond": "C1=C2", "length_angstrom": 1.334}
{"bond": "C2-C3", "length_angstrom": 1.494}
{"bond": "C3-Cl4", "length_angstrom": 1.797}
{"bond": "C2-C5", "length_angstrom": 1.503}
{"bond": "C5-O6", "length_angstrom": 1.423}
{"bond": "O6-C7", "length_angstrom": 1.362}
{"bond": "C7=C8", "length_angstrom": 1.332}
{"bond": "C8-C9", "length_angstrom": 1.491}
{"bond": "C9-O10", "length_angstrom": 1.422}
{"bond": "O10-C11", "length_angstrom": 1.411}

{"angle": "C1-C2-C3", "value_degrees": 121.2}
{"angle": "C1-C2-C5", "value_degrees": 121.6}
{"angle": "C3-C2-C5", "value_degrees": 117.2}
{"angle": "C2-C3-Cl4", "value_degrees": 111.4}
{"angle": "C2-C5-O6", "value_degrees": 111.8}
{"angle": "C5-O6-C7", "value_degrees": 113.8}
{"angle": "O6-C7-C8", "value_degrees": 121.7}
{"angle": "C7-C8-C9", "value_degrees": 122.7}
{"angle": "C8-C9-O10", "value_degrees": 108.3}
{"angle": "C9-O10-C11", "value_degrees": 110.9}

C=C(CCl)CO/C=C/c1ccc(C#N)cc1

{"bond": "C1=C2", "length_angstrom": 1.333}
{"bond": "C2-C3", "length_angstrom": 1.493}
{"bond": "C3-Cl4", "length_angstrom": 1.796}
{"bond": "C2-C5", "length_angstrom": 1.495}
{"bond": "C5-O6", "length_angstrom": 1.425}
{"bond": "O6-C7", "length_angstrom": 1.348}
{"bond": "C7=C8", "length_angstrom": 1.341}
{"bond": "C8-C9", "length_angstrom": 1.464}
{"bond": "C9:C10", "length_angstrom": 1.399}
{"bond": "C10:C11", "length_angstrom": 1.386}
{"bond": "C11:C12", "length_angstrom": 1.395}
{"bond": "C12-C13", "length_angstrom": 1.433}
{"bond": "C13#N14", "length_angstrom": 1.159}
{"bond": "C12:C15", "length_angstrom": 1.397}
{"bond": "C15:C16", "length_angstrom": 1.384}
{"bond": "C16:C9", "length_angstrom": 1.401}

{"angle": "C1-C2-C3", "value_degrees": 121.5}
{"angle": "C1-C2-C5", "value_degrees": 121.6}
{"angle": "C3-C2-C5", "value_degrees": 116.9}
{"angle": "C2-C3-Cl4", "value_degrees": 110.9}
{"angle": "C2-C5-O6", "value_degrees": 107.7}
{"angle": "C5-O6-C7", "value_degrees": 116.3}
{"angle": "O6-C7-C8", "value_degrees": 127.4}
{"angle": "C7-C8-C9", "value_degrees": 123.3}
{"angle": "C8-C9-C10", "value_degrees": 118.9}
{"angle": "C8-C9-C16", "value_degrees": 123.0}
{"angle": "C10-C9-C16", "value_degrees": 118.1}
{"angle": "C9-C10-C11", "value_degrees": 121.3}
{"angle": "C10-C11-C12", "value_degrees": 119.7}
{"angle": "C11-C12-C13", "value_degrees": 120.2}

C=C(CCl)CO/C=C\c1ccc(C(F)(F)F)cc1

{"bond": "C1=C2", "length_angstrom": 1.333}
{"bond": "C2-C3", "length_angstrom": 1.493}
{"bond": "C3-Cl4", "length_angstrom": 1.795}
{"bond": "C2-C5", "length_angstrom": 1.501}
{"bond": "C5-O6", "length_angstrom": 1.427}
{"bond": "O6-C7", "length_angstrom": 1.356}
{"bond": "C7=C8", "length_angstrom": 1.340}
{"bond": "C8-C9", "length_angstrom": 1.461}
{"bond": "C9:C10", "length_angstrom": 1.402}
{"bond": "C10:C11", "length_angstrom": 1.385}
{"bond": "C11:C12", "length_angstrom": 1.391}
{"bond": "C12-C13", "length_angstrom": 1.497}
{"bond": "C13-F14", "length_angstrom": 1.339}
{"bond": "C13-F15", "length_angstrom": 1.343}
{"bond": "C13-F16", "length_angstrom": 1.337}
{"bond": "C12:C17", "length_angstrom": 1.389}
{"bond": "C17:C18", "length_angstrom": 1.389}
{"bond": "C18:C9", "length_angstrom": 1.402}

{"angle": "C1-C2-C3", "value_degrees": 121.6}
{"angle": "C1-C2-C5", "value_degrees": 121.9}
{"angle": "C3-C2-C5", "value_degrees": 116.5}
{"angle": "C2-C3-Cl4", "value_degrees": 111.1}
{"angle": "C2-C5-O6", "value_degrees": 111.2}
{"angle": "C5-O6-C7", "value_degrees": 114.0}
{"angle": "O6-C7-C8", "value_degrees": 123.7}
{"angle": "C7-C8-C9", "value_degrees": 129.0}
{"angle": "C8-C9-C10", "value_degrees": 117.8}
{"angle": "C8-C9-C18", "value_degrees": 124.0}
{"angle": "C10-C9-C18", "value_degrees": 118.2}
{"angle": "C9-C10-C11", "value_degrees": 121.4}
{"angle": "C10-C11-C12", "value_degrees": 119.6}
{"angle": "C11-C12-C13", "value_degrees": 119.4}

C=C(CCl)CO/C=C/c1ccc(OC)cc1

{"bond": "C1=C2", "length_angstrom": 1.333}
{"bond": "C2-C3", "length_angstrom": 1.492}
{"bond": "C3-Cl4", "length_angstrom": 1.797}
{"bond": "C2-C5", "length_angstrom": 1.495}
{"bond": "C5-O6", "length_angstrom": 1.421}
{"bond": "O6-C7", "length_angstrom": 1.356}
{"bond": "C7=C8", "length_angstrom": 1.339}
{"bond": "C8-C9", "length_angstrom": 1.468}
{"bond": "C9:C10", "length_angstrom": 1.392}
{"bond": "C10:C11", "length_angstrom": 1.394}
{"bond": "C11:C12", "length_angstrom": 1.390}
{"bond": "C12-O13", "length_angstrom": 1.360}
{"bond": "O13-C14", "length_angstrom": 1.413}
{"bond": "C12:C15", "length_angstrom": 1.397}
{"bond": "C15:C16", "length_angstrom": 1.381}
{"bond": "C16:C9", "length_angstrom": 1.403}

{"angle": "C1-C2-C3", "value_degrees": 121.4}
{"angle": "C1-C2-C5", "value_degrees": 121.7}
{"angle": "C3-C2-C5", "value_degrees": 116.9}
{"angle": "C2-C3-Cl4", "value_degrees": 110.9}
{"angle": "C2-C5-O6", "value_degrees": 107.8}
{"angle": "C5-O6-C7", "value_degrees": 116.0}
{"angle": "O6-C7-C8", "value_degrees": 127.4}
{"angle": "C7-C8-C9", "value_degrees": 123.4}
{"angle": "C8-C9-C10", "value_degrees": 119.6}
{"angle": "C8-C9-C16", "value_degrees": 123.0}
{"angle": "C10-C9-C16", "value_degrees": 117.4}
{"angle": "C9-C10-C11", "value_degrees": 122.0}
{"angle": "C10-C11-C12", "value_degrees": 119.4}
{"angle": "C11-C12-O13", "value_degrees": 124.7}

C=C(CCl)CO/C=C/c1ccco1

{"bond": "C1=C2", "length_angstrom": 1.333}
{"bond": "C2-C3", "length_angstrom": 1.493}
{"bond": "C3-Cl4", "length_angstrom": 1.797}
{"bond": "C2-C5", "length_angstrom": 1.495}
{"bond": "C5-O6", "length_angstrom": 1.423}
{"bond": "O6-C7", "length_angstrom": 1.352}
{"bond": "C7=C8", "length_angstrom": 1.341}
{"bond": "C8-C9", "length_angstrom": 1.445}
{"bond": "C9:C10", "length_angstrom": 1.362}
{"bond": "C10:C11", "length_angstrom": 1.431}
{"bond": "C11:C12", "length_angstrom": 1.353}
{"bond": "C12:O13", "length_angstrom": 1.363}
{"bond": "O13:C9", "length_angstrom": 1.363}

{"angle": "C1-C2-C3", "value_degrees": 121.5}
{"angle": "C1-C2-C5", "value_degrees": 121.7}
{"angle": "C3-C2-C5", "value_degrees": 116.9}
{"angle": "C2-C3-Cl4", "value_degrees": 110.8}
{"angle": "C2-C5-O6", "value_degrees": 107.9}
{"angle": "C5-O6-C7", "value_degrees": 115.9}
{"angle": "O6-C7-C8", "value_degrees": 127.0}
{"angle": "C7-C8-C9", "value_degrees": 122.5}
{"angle": "C8-C9-C10", "value_degrees": 131.8}
{"angle": "C8-C9-O13", "value_degrees": 118.3}
{"angle": "C10-C9-O13", "value_degrees": 109.9}
{"angle": "C9-C10-C11", "value_degrees": 106.5}
{"angle": "C10-C11-C12", "value_degrees": 106.0}
{"angle": "C11-C12-O13", "value_degrees": 110.6}